Geometry of CC[C@H]1C[C@H](C)[C@@H]1C[C@H]1C[C@@H]2[C@H]3CCSC[C@]32O1, C16H26OS, computed (gas phase, Å, at the energy minimum)

44
CC[C@H]1C[C@H](C)[C@@H]1C[C@H]1C[C@@H]2[C@H]3CCSC[C@]32O1
C -0.7039 -1.7264 -2.2837
C 2.2802 -2.0135 -4.0395
C -0.6200 1.3581 1.4286
C 2.3382 0.2795 2.0289
H 2.7243 -2.6182 -4.8287
H -0.7388 1.8254 4.4815
C -1.5267 0.4911 0.5737
H -0.1479 -1.1427 0.4828
C 1.5292 -2.8860 -3.0449
C -1.3374 2.3697 2.3693
H 0.0592 0.8810 -3.6817
H 2.2694 -0.8051 2.1287
H -2.0910 1.1030 -0.1350
S 1.1916 -0.8289 -4.8597
C -0.7458 -0.5410 -0.2099
H -3.1488 3.4170 2.8764
H 0.1448 1.8003 0.7890
C -1.1023 1.3985 3.5467
H -1.8862 -2.3670 -0.5529
H 1.6107 0.6652 4.0223
C 0.7462 -2.0987 -2.0047
O 0.1529 0.1375 -1.1013
C 0.8239 0.1587 -3.3971
H 1.7182 0.7082 -3.0986
H 1.5183 2.0490 2.9512
H -3.4170 1.9386 1.9596
H 2.2504 -3.5245 -2.5311
C 0.3412 -0.6649 -2.2438
H -0.7082 3.2532 2.4865
H 0.8563 -3.5451 -3.5960
C -0.0676 0.6345 2.6884
H -0.1956 -0.4516 2.6778
C -1.5934 -1.4662 -1.0928
H 0.9796 -2.3426 -0.9760
H 3.3721 0.5665 2.2162
C -2.7567 2.7996 2.0673
C 1.3815 0.9644 2.9962
H -2.8111 3.3819 1.1465
H -1.1252 -2.0472 -3.2265
H -2.2534 -0.0353 1.2012
H 2.0972 0.5313 0.9953
H 3.0809 -1.4574 -3.5488
H -1.9901 0.8005 3.7570
H -2.4991 -0.9503 -1.4182

Rotational constants (GHz): 0.778, 0.183, 0.170